Computed isomers (gas phase, 298.15 K):

C12H19N3O2Si (±0.8 kcal/mol)

isomer: ΔH relative to the lowest isomer listed (kcal/mol)
CNc1cc([Si](C)(C)CNCc2ccco2)no1: 55.2
CCOc1cc(NO)c([Si](C)(C)C)c2c[nH]nc12: 48.5
C[Si](C)(C)NN/C=C(\CC(=O)O)c1cccnc1: 0.0

C6H4N4 (±0.5 kcal/mol)

c1cc2ccnnc2nn1: 26.1
c1cnc2nnncc2c1: 16.7
c1cc2nccnc2nn1: 4.1
c1cnc2ncnnc2c1: 0.0

C12H22BN5O2S (±0.3 kcal/mol)

OB(O)N1CCC[C@@H]2SC[C@@H](CCCn3cnnn3)C[C@H]21: 1.5
OB(O)N1CCC[C@@H]2SC[C@H](CCCn3cnnn3)C[C@H]21: 1.5
OB(O)N1CCC[C@@H]2SC[C@@H](CCCn3cnnn3)C[C@@H]21: 0.1
OB(O)N1CCC[C@@H]2SC[C@H](CCCn3cnnn3)C[C@@H]21: 0.0

C10H16O (±0.2 kcal/mol)

O=C[C@@H]1CCC[C@@H](C2CC2)C1: 0.4
O=C[C@@H]1CCC[C@H](C2CC2)C1: 0.0

C20H19ClN2 (±0.3 kcal/mol)

C#CC[C@@H](Cl)[C@@H]1CC[C@@](C)(C#Cc2ccc3cncnc3c2)C1: 1.4
C#CC[C@@H](Cl)[C@@H]1CC[C@](C)(C#Cc2ccc3cncnc3c2)C1: 0.7
C#CC[C@@H](Cl)[C@H]1CC[C@@](C)(C#Cc2ccc3cncnc3c2)C1: 0.6
C#CC[C@@H](Cl)[C@H]1CC[C@](C)(C#Cc2ccc3cncnc3c2)C1: 0.0

C16H19N (±0.3 kcal/mol)

C=C[C@H](CC#N)C[C@@H](C=C)Cc1ccccc1: 0.0
C=C[C@@H](CC#N)C[C@@H](C=C)Cc1ccccc1: 0.0

C5H9ClFNO (±0.19 kcal/mol)

CO/C(CCCl)=N\CF: 3.1
CO/C(CCCl)=N/CF: 0.0

C10H14O2 (±0.2 kcal/mol)

C=CO[C@@H](/C=C/C#CC)COC: 0.9
C=CO[C@@H](/C=C\C#CC)COC: 0.0